Bond dissociation enthalpies (calculated, gas phase, 298.15 K, machine-learned potential, ±0.5 kcal/mol)

CC(C)(Cl)CC(F)(F)F:

bond: radicals formed; bond dissociation enthalpy (kcal/mol)
- C-C: [CH3] + C[C](Cl)CC(F)(F)F; 86.0
- C-Cl: C[C](C)CC(F)(F)F + [Cl]; 81.4
- C-C: C[C](C)Cl + [CH2]C(F)(F)F; 86.9
- C-C: [CH2]C(C)(C)Cl + F[C](F)F; 97.5
- C-F: CC(C)(Cl)C[C](F)F + [F]; 126.0
- C-H: [CH2]C(C)(Cl)CC(F)(F)F + [H]; 101.5
- C-H: CC(C)(Cl)[CH]C(F)(F)F + [H]; 101.4

CSc1ccc2c(O)c[nH]c2c1:

- C-S: [CH3] + Oc1c[nH]c2cc([S])ccc12; 64.3
- C-S: C[S] + Oc1c[nH]c2c[c]ccc12; 86.5
- C-O: CSc1ccc2[c]c[nH]c2c1 + [OH]; 112.8
- C-H: [CH2]Sc1ccc2c(O)c[nH]c2c1 + [H]; 93.4
- C-H: CSc1[c]cc2c(O)c[nH]c2c1 + [H]; 113.1
- C-H: CSc1c[c]c2c(O)c[nH]c2c1 + [H]; 112.6
- O-H: CSc1ccc2c([O])c[nH]c2c1 + [H]; 74.7
- C-H: CSc1ccc2c(O)[c][nH]c2c1 + [H]; 111.4
- N-H: CSc1ccc2c(c1)[N]C=C2O + [H]; 82.5
- C-H: CSc1[c]c2[nH]cc(O)c2cc1 + [H]; 113.3

NNc1ncc(Cl)[nH]1:

- N-N: [NH2] + [NH]c1ncc(Cl)[nH]1; 47.7
- C-N: [NH]N + Clc1cn[c][nH]1; 91.0
- C-Cl: NNc1nc[c][nH]1 + [Cl]; 101.4
- N-H: [NH]Nc1ncc(Cl)[nH]1 + [H]; 80.0
- N-H: N[N]c1ncc(Cl)[nH]1 + [H]; 71.6
- C-H: NNc1n[c]c(Cl)[nH]1 + [H]; 119.0
- N-H: NNC1=NC=C(Cl)[N]1 + [H]; 76.4

O=S(=O)(CCc1ccccc1)NCF:

- C-S: O=[S](=O)NCF + [CH2]Cc1ccccc1; 79.1
- C-C: [CH2]S(=O)(=O)NCF + [CH2]c1ccccc1; 82.7
- C-C: [CH2]CS(=O)(=O)NCF + [c]1ccccc1; 104.1
- N-S: O=[S](=O)CCc1ccccc1 + [NH]CF; 76.6
- C-N: [NH]S(=O)(=O)CCc1ccccc1 + [CH2]F; 97.0
- C-F: [CH2]NS(=O)(=O)CCc1ccccc1 + [F]; 112.5
- C-H: O=S(=O)([CH]Cc1ccccc1)NCF + [H]; 100.5
- C-H: O=S(=O)(C[CH]c1ccccc1)NCF + [H]; 89.1
- C-H: O=S(=O)(CCc1[c]cccc1)NCF + [H]; 112.9
- C-H: O=S(=O)(CCc1c[c]ccc1)NCF + [H]; 112.9
- C-H: O=S(=O)(CCc1cc[c]cc1)NCF + [H]; 113.1
- N-H: O=S(=O)(CCc1ccccc1)[N]CF + [H]; 106.9
- C-H: O=S(=O)(CCc1ccccc1)N[CH]F + [H]; 102.5

CCc1c[nH]c2cc(Cc3ccccc3)ccc12:

- C-C: [CH3] + [CH2]c1c[nH]c2cc(Cc3ccccc3)ccc12; 76.9
- C-C: [CH2]C + [c]1c[nH]c2cc(Cc3ccccc3)ccc12; 109.3
- C-C: CCc1c[nH]c2c[c]ccc12 + [CH2]c1ccccc1; 90.8
- C-C: [CH2]c1ccc2c(CC)c[nH]c2c1 + [c]1ccccc1; 89.8
- C-H: [CH2]Cc1c[nH]c2cc(Cc3ccccc3)ccc12 + [H]; 101.4
- C-H: C[CH]c1c[nH]c2cc(Cc3ccccc3)ccc12 + [H]; 86.9
- C-H: CCc1[c][nH]c2cc(Cc3ccccc3)ccc12 + [H]; 119.0
- N-H: CCC1=C[N]c2cc(Cc3ccccc3)ccc21 + [H]; 89.5
- C-H: CCc1c[nH]c2[c]c(Cc3ccccc3)ccc12 + [H]; 113.3
- C-H: CCc1c[nH]c2cc([CH]c3ccccc3)ccc12 + [H]; 82.2
- C-H: CCc1c[nH]c2cc(Cc3[c]cccc3)ccc12 + [H]; 112.5
- C-H: CCc1c[nH]c2cc(Cc3c[c]ccc3)ccc12 + [H]; 112.4
- C-H: CCc1c[nH]c2cc(Cc3cc[c]cc3)ccc12 + [H]; 112.8
- C-H: CCc1c[nH]c2cc(Cc3ccccc3)[c]cc12 + [H]; 112.8
- C-H: CCc1c[nH]c2cc(Cc3ccccc3)c[c]c12 + [H]; 112.6

NCc1cc(N)nc(C(N)=O)c1:

- C-N: [NH2] + [CH2]c1cc(N)nc(C(N)=O)c1; 75.1
- C-C: [CH2]N + NC(=O)c1c[c]cc(N)n1; 96.2
- C-N: NCc1c[c]nc(C(N)=O)c1 + [NH2]; 105.6
- C-C: NCc1c[c]nc(N)c1 + N[C]=O; 100.4
- C-N: NCc1cc(N)nc([C]=O)c1 + [NH2]; 104.2
- N-H: [NH]Cc1cc(N)nc(C(N)=O)c1 + [H]; 99.7
- C-H: N[CH]c1cc(N)nc(C(N)=O)c1 + [H]; 79.7
- C-H: NCc1[c]c(N)nc(C(N)=O)c1 + [H]; 114.1
- N-H: [NH]c1cc(CN)cc(C(N)=O)n1 + [H]; 95.8
- N-H: [NH]C(=O)c1cc(CN)cc(N)n1 + [H]; 116.4
- C-H: NCc1[c]c(C(N)=O)nc(N)c1 + [H]; 116.5

Cc1ccc(C=CP)cc1:

- C-C: [CH3] + PC=Cc1cc[c]cc1; 102.9
- C-C: Cc1cc[c]cc1 + [CH]=CP; 115.2
- C-P: [CH]=Cc1ccc(C)cc1 + [PH2]; 81.9
- C-H: [CH2]c1ccc(C=CP)cc1 + [H]; 87.9
- C-H: Cc1[c]cc(C=CP)cc1 + [H]; 112.5
- C-H: Cc1c[c]c(C=CP)cc1 + [H]; 111.9
- C-H: Cc1ccc([C]=CP)cc1 + [H]; 102.0
- C-H: Cc1ccc(C=[C]P)cc1 + [H]; 103.7
- P-H: Cc1ccc(C=C[PH])cc1 + [H]; 73.7